**Bond lengths and angles (calculated, gas phase, atoms numbered as in the SMILES, hydrogens last)**

**O[C@H]1OC[C@@H]2C[C@H](C(F)F)CC[C@@H]21**

bond,length (Å)
O1-C2,1.405
C2-O3,1.412
O3-C4,1.428
C4-C5,1.521
C5-C6,1.528
C6-C7,1.525
C7-C8,1.507
C8-F9,1.362
C8-F10,1.362
C7-C11,1.525
C11-C12,1.524
C12-C13,1.524
C13-C2,1.531
C13-C5,1.535
O1-H14,0.960
C2-H15,1.093
C4-H16,1.088
C4-H17,1.094
C5-H18,1.092
C6-H19,1.093
C6-H20,1.093
C7-H21,1.096
C8-H22,1.090
C11-H23,1.093
C11-H24,1.089
C12-H25,1.093
C12-H26,1.091
C13-H27,1.092

angle,value (degrees)
O1-C2-O3,111.9
O1-C2-C13,107.6
O3-C2-C13,107.1
C2-O3-C4,108.3
O3-C4-C5,103.8
C4-C5-C6,110.9
C4-C5-C13,99.9
C6-C5-C13,112.9
C5-C6-C7,112.2
C6-C7-C8,110.3
C6-C7-C11,110.1
C8-C7-C11,112.1
C7-C8-F9,110.8
C7-C8-F10,110.6

**O[C@H]1S[C@H]2CCC[C@@H](Cl)[C@H]2CC[C@H]1/C=N\c1ccncn1**

bond,length (Å)
O1-C2,1.413
C2-S3,1.815
S3-C4,1.821
C4-C5,1.528
C5-C6,1.527
C6-C7,1.528
C7-C8,1.517
C8-Cl9,1.798
C8-C10,1.532
C10-C11,1.533
C11-C12,1.524
C12-C13,1.533
C13-C14,1.509
C14=N15,1.273
N15-C16,1.397
C16:C17,1.395
C17:C18,1.381
C18:N19,1.340
N19:C20,1.328
C20:N21,1.336
C13-C2,1.535
N21:C16,1.334
C10-C4,1.539
O1-H22,0.961
C2-H23,1.094
C4-H24,1.096
C5-H25,1.091
C5-H26,1.090
C6-H27,1.090
C6-H28,1.094
C7-H29,1.089
C7-H30,1.092
C8-H31,1.090
C10-H32,1.093
C11-H33,1.087
C11-H34,1.091
C12-H35,1.093
C12-H36,1.092
C13-H37,1.088
C14-H38,1.089
C17-H39,1.079
C18-H40,1.082
C20-H41,1.082

angle,value (degrees)
O1-C2-S3,115.9
O1-C2-C13,108.1
S3-C2-C13,114.9
C2-S3-C4,109.5
S3-C4-C5,113.0
S3-C4-C10,115.8
C5-C4-C10,112.2
C4-C5-C6,110.4
C5-C6-C7,111.9
C6-C7-C8,109.5
C7-C8-Cl9,110.4
C7-C8-C10,112.4
Cl9-C8-C10,110.5
C8-C10-C11,112.2

**O[C@H]1SCCCC[C@H]1C[C@H]1Cc2cccnc2C1**

bond,length (Å)
O1-C2,1.412
C2-S3,1.822
S3-C4,1.809
C4-C5,1.523
C5-C6,1.527
C6-C7,1.534
C7-C8,1.534
C8-C9,1.534
C9-C10,1.526
C10-C11,1.546
C11-C12,1.501
C12:C13,1.383
C13:C14,1.394
C14:C15,1.390
C15:N16,1.341
N16:C17,1.328
C17-C18,1.503
C8-C2,1.525
C18-C10,1.544
C17:C12,1.397
O1-H19,0.961
C2-H20,1.094
C4-H21,1.089
C4-H22,1.089
C5-H23,1.091
C5-H24,1.094
C6-H25,1.092
C6-H26,1.091
C7-H27,1.091
C7-H28,1.093
C8-H29,1.095
C9-H30,1.093
C9-H31,1.094
C10-H32,1.096
C11-H33,1.095
C11-H34,1.090
C13-H35,1.082
C14-H36,1.080
C15-H37,1.082
C18-H38,1.093
C18-H39,1.088

angle,value (degrees)
O1-C2-S3,111.7
O1-C2-C8,108.0
S3-C2-C8,116.3
C2-S3-C4,100.2
S3-C4-C5,115.1
C4-C5-C6,114.3
C5-C6-C7,115.3
C6-C7-C8,114.6
C7-C8-C9,109.7
C7-C8-C2,114.7
C9-C8-C2,111.1
C8-C9-C10,116.6
C9-C10-C11,111.8
C9-C10-C18,116.9

**O[C@H]1SCCCC[C@@H]1C[C@H]1Cc2cccnc2C1**

bond,length (Å)
O1-C2,1.410
C2-S3,1.824
S3-C4,1.810
C4-C5,1.522
C5-C6,1.529
C6-C7,1.537
C7-C8,1.531
C8-C9,1.533
C9-C10,1.520
C10-C11,1.545
C11-C12,1.503
C12:C13,1.383
C13:C14,1.394
C14:C15,1.390
C15:N16,1.341
N16:C17,1.328
C17-C18,1.503
C8-C2,1.523
C18-C10,1.540
C17:C12,1.398
O1-H19,0.961
C2-H20,1.097
C4-H21,1.092
C4-H22,1.090
C5-H23,1.092
C5-H24,1.094
C6-H25,1.094
C6-H26,1.091
C7-H27,1.091
C7-H28,1.091
C8-H29,1.094
C9-H30,1.096
C9-H31,1.093
C10-H32,1.093
C11-H33,1.095
C11-H34,1.090
C13-H35,1.082
C14-H36,1.080
C15-H37,1.082
C18-H38,1.088
C18-H39,1.095

angle,value (degrees)
O1-C2-S3,109.0
O1-C2-C8,107.0
S3-C2-C8,115.2
C2-S3-C4,98.3
S3-C4-C5,115.5
C4-C5-C6,115.8
C5-C6-C7,114.0
C6-C7-C8,116.3
C7-C8-C9,112.8
C7-C8-C2,113.3
C9-C8-C2,108.3
C8-C9-C10,114.9
C9-C10-C11,114.4
C9-C10-C18,113.5